# Conformers, calculated (isolated molecules, atoms numbered as in the SMILES, hydrogens last, ±0.1 kcal/mol)

## O=C[C@@](Cl)(CS(=O)(=O)c1cnc2c(n1)CCC2)C(=O)c1nnno1

conformer: shape | relative energy (kcal/mol)
1: O1-C2-C3-Cl4 -116°; C2-C3-C5-S6 79°; C3-C5-S6-O7 152°; C5-S6-C9-C10 125°; C2-C3-C18-O19 11° | 0.00
2: O1-C2-C3-Cl4 -107°; C2-C3-C5-S6 69°; C3-C5-S6-O7 19°; C5-S6-C9-C10 112°; C2-C3-C18-O19 17° | 0.61
3: O1-C2-C3-Cl4 -82°; C2-C3-C5-S6 68°; C3-C5-S6-O7 -22°; C5-S6-C9-C10 101°; C2-C3-C18-O19 4° | 1.45
4: O1-C2-C3-Cl4 -86°; C2-C3-C5-S6 65°; C3-C5-S6-O7 -14°; C5-S6-C9-C10 118°; C2-C3-C18-O19 -2° | 1.54
5: O1-C2-C3-Cl4 -27°; C2-C3-C5-S6 50°; C3-C5-S6-O7 171°; C5-S6-C9-C10 111°; C2-C3-C18-O19 -148° | 2.40

## CC(C)[C@@H](C#N)CC#N

1: C1-C2-C4-C5 62°; C2-C4-C7-C8 57° | 0.00
2: C1-C2-C4-C5 -178°; C2-C4-C7-C8 -52° | 1.11
3: C1-C2-C4-C5 62°; C2-C4-C7-C8 168° | 1.38
4: C1-C2-C4-C5 -176°; C2-C4-C7-C8 83° | 1.91
5: C1-C2-C4-C5 179°; C2-C4-C7-C8 176° | 2.11

19
CC(C)[C@@H](C#N)CC#N conformer 1, 0.00 kcal/mol
C -0.45 -0.32 1.98
C -0.53 0.07 0.51
C -1.33 -0.96 -0.28
C 0.89 0.27 -0.05
C 1.66 -0.97 0.02
N 2.26 -1.96 0.05
C 0.91 0.77 -1.51
C 0.17 2.02 -1.65
N -0.43 3.01 -1.73
H -1.45 -0.40 2.41
H 0.10 0.41 2.56
H 0.04 -1.29 2.10
H -1.02 1.04 0.44
H -2.32 -1.08 0.16
H -0.83 -1.93 -0.27
H -1.48 -0.65 -1.32
H 1.40 1.01 0.57
H 0.48 0.03 -2.17
H 1.94 0.94 -1.83

19
CC(C)[C@@H](C#N)CC#N conformer 2, 1.11 kcal/mol
C -1.14 -1.25 -0.47
C 0.22 -0.57 -0.37
C 1.31 -1.59 -0.06
C 0.21 0.54 0.70
C 1.50 1.22 0.76
N 2.52 1.76 0.80
C -0.91 1.58 0.51
C -0.91 2.15 -0.83
N -0.91 2.57 -1.91
H -1.08 -2.09 -1.16
H -1.91 -0.57 -0.83
H -1.45 -1.64 0.50
H 0.45 -0.09 -1.33
H 1.35 -2.35 -0.84
H 1.10 -2.10 0.89
H 2.29 -1.13 0.01
H 0.05 0.07 1.68
H -0.80 2.38 1.24
H -1.88 1.11 0.69

19
CC(C)[C@@H](C#N)CC#N conformer 3, 1.38 kcal/mol
C 0.58 1.63 1.24
C -0.34 0.77 0.39
C -1.26 -0.06 1.26
C 0.49 -0.10 -0.58
C 1.38 -1.01 0.16
N 2.04 -1.72 0.78
C -0.39 -0.90 -1.55
C 0.39 -1.49 -2.64
N 1.02 -1.93 -3.50
H -0.00 2.30 1.87
H 1.25 2.24 0.62
H 1.20 1.01 1.89
H -0.94 1.42 -0.25
H -1.81 0.59 1.94
H -0.69 -0.77 1.87
H -1.99 -0.63 0.68
H 1.13 0.56 -1.17
H -1.14 -0.23 -1.98
H -0.91 -1.70 -1.03

19
CC(C)[C@@H](C#N)CC#N conformer 4, 1.91 kcal/mol
C 0.66 -0.20 1.53
C -0.42 0.33 0.61
C -1.79 -0.17 1.06
C -0.17 -0.07 -0.86
C -1.20 0.54 -1.72
N -1.99 1.05 -2.38
C 1.21 0.36 -1.41
C 2.27 -0.59 -1.06
N 3.09 -1.35 -0.79
H 1.64 0.22 1.32
H 0.74 -1.29 1.46
H 0.42 0.04 2.56
H -0.42 1.42 0.65
H -1.82 -1.26 1.04
H -1.99 0.16 2.07
H -2.59 0.20 0.42
H -0.27 -1.15 -0.96
H 1.17 0.42 -2.50
H 1.47 1.35 -1.04

## O=C(Nc1cccc2cc3ccnnc3cc12)c1ccnnc1F

1: O1-C2-N3-C4 -1°; C2-N3-C4-C5 7°; O1-C2-C18-C19 0° | 0.00
2: O1-C2-N3-C4 4°; C2-N3-C4-C5 116°; O1-C2-C18-C19 9° | 1.88
3: O1-C2-N3-C4 170°; C2-N3-C4-C5 115°; O1-C2-C18-C19 -57° | 4.06
4: O1-C2-N3-C4 0°; C2-N3-C4-C5 0°; O1-C2-C18-C19 126° | 4.55